Calculated reaction enthalpies from bond strengths (isolated molecules, 298.15 K, bond dissociation enthalpies in kcal/mol, machine-learned potential, ±0.5 kcal/mol)

O=CC1CCC(Br)C(Cl)C1 + hydrogen chloride, Cl → chlorine, ClCl + O=CC1CCC(Br)CC1: ΔH 30.7 kcal/mol
  broken: Cl-C in O=CC1CCC(Br)C(Cl)C1 81.8, Cl-H in hydrogen chloride, Cl 103.0
  formed: Cl-Cl in chlorine, ClCl 57.8, C-H in O=CC1CCC(Br)CC1 96.3

COCOCC#N + hydrogen, [H][H] → COCC#N + methanol, CO: ΔH -8.2 kcal/mol
  broken: C-O in COCOCC#N 90.4, H-H in hydrogen, [H][H] 104.1
  formed: C-H in COCC#N 98.0, O-H in methanol, CO 104.7